Electron affinities of radicals, computed (gas phase, 298.15 K, from a machine-learned potential, ±0.5 kcal/mol):

radical: anion; electron affinity (kcal/mol)
- C=CC([N]C=CC(C)=O)C(F)F: C=CC([N-]C=CC(C)=O)C(F)F; 60.8
- [CH2]C(=O)C=CNC(C=C)C(F)F: C=CC(NC=CC([CH2-])=O)C(F)F; 40.9
- C=CC([N]C=CC(N)=O)B(O)O: C=CC([N-]C=CC(N)=O)B(O)O; 56.7
- C=CC(NC=CC([NH])=O)B(O)O: C=CC(NC=CC([NH-])=O)B(O)O; 74.1
- C=CC(NC=CC(N)=O)B([O])O: C=CC(NC=CC(N)=O)B([O-])O; 85.0
- C=CC([N]C=CC(N)=O)C(C)C: C=CC([N-]C=CC(N)=O)C(C)C; 51.7
- C=CC(NC=CC([NH])=O)C(C)C: C=CC(NC=CC([NH-])=O)C(C)C; 62.8